Conformers (computed, gas phase, atoms numbered as in the SMILES, hydrogens last, ±0.004 eV):

**CO[C@]1(Cl)NC[C@H](Br)[C@@H]1C(=O)CC(F)(F)F**

conformer	shape	energy above the lowest (eV)
1	C1-O2-C3-Cl4 -60°; C7-C9-C10-O11 124°; C9-C10-C12-C13 178°; C10-C12-C13-F14 -179°	0.000
2	C1-O2-C3-Cl4 76°; C7-C9-C10-O11 -32°; C9-C10-C12-C13 171°; C10-C12-C13-F14 -178°	0.035
3	C1-O2-C3-Cl4 72°; C7-C9-C10-O11 119°; C9-C10-C12-C13 177°; C10-C12-C13-F14 -179°	0.057
4	C1-O2-C3-Cl4 75°; C7-C9-C10-O11 14°; C9-C10-C12-C13 -93°; C10-C12-C13-F14 -63°	0.079

**CO[C@]1(Cl)NC[C@@H](Br)[C@H]1C(=O)CC(F)(F)F**

conformer	shape	energy above the lowest (eV)
1	C1-O2-C3-Cl4 67°; C7-C9-C10-O11 51°; C9-C10-C12-C13 -178°; C10-C12-C13-F14 -61°	0.000
2	C1-O2-C3-Cl4 66°; C7-C9-C10-O11 -12°; C9-C10-C12-C13 165°; C10-C12-C13-F14 64°	0.079
3	C1-O2-C3-Cl4 -55°; C7-C9-C10-O11 -125°; C9-C10-C12-C13 171°; C10-C12-C13-F14 64°	0.135
4	C1-O2-C3-Cl4 -59°; C7-C9-C10-O11 34°; C9-C10-C12-C13 81°; C10-C12-C13-F14 -63°	0.154
5	C1-O2-C3-Cl4 67°; C7-C9-C10-O11 -126°; C9-C10-C12-C13 168°; C10-C12-C13-F14 -176°	0.168

**CC/C=C\C=C/NC(C)=O**

conformer	shape	energy above the lowest (eV)
1	C1-C2-C3-C4 111°; C3-C4-C5-C6 178°; C5-C6-N7-C8 -180°; C6-N7-C8-C9 177°	0.000
2	C1-C2-C3-C4 -128°; C3-C4-C5-C6 -53°; C5-C6-N7-C8 179°; C6-N7-C8-C9 176°	0.026
3	C1-C2-C3-C4 129°; C3-C4-C5-C6 53°; C5-C6-N7-C8 -179°; C6-N7-C8-C9 -179°	0.027
4	C1-C2-C3-C4 -127°; C3-C4-C5-C6 56°; C5-C6-N7-C8 -178°; C6-N7-C8-C9 -179°	0.040
5	C1-C2-C3-C4 -111°; C3-C4-C5-C6 -178°; C5-C6-N7-C8 -179°; C6-N7-C8-C9 0°	0.054

**CC/C=C\C=C\NC(C)=O**

conformer	shape	energy above the lowest (eV)
1	C1-C2-C3-C4 -112°; C3-C4-C5-C6 -180°; C5-C6-N7-C8 180°; C6-N7-C8-C9 -178°	0.000
2	C1-C2-C3-C4 -112°; C3-C4-C5-C6 -180°; C5-C6-N7-C8 -179°; C6-N7-C8-C9 0°	0.053
3	C1-C2-C3-C4 111°; C3-C4-C5-C6 -180°; C5-C6-N7-C8 2°; C6-N7-C8-C9 176°	0.072
4	C1-C2-C3-C4 -105°; C3-C4-C5-C6 38°; C5-C6-N7-C8 -178°; C6-N7-C8-C9 -179°	0.122
5	C1-C2-C3-C4 -1°; C3-C4-C5-C6 180°; C5-C6-N7-C8 179°; C6-N7-C8-C9 -178°	0.134

**CN[C@H](OC)O[C@H]1C[C@@H]2C[C@H]2[C@H](C(F)F)C1**

conformer	shape	energy above the lowest (eV)
1	C1-N2-C3-O4 64°; N2-C3-O4-C5 68°; N2-C3-O6-C7 -175°; C3-O6-C7-C8 129°; C11-C12-C13-F14 -174°; O6 on C7 axial; C10 on C9 equatorial; C10 on C11 equatorial; C13 on C12 equatorial	0.000
2	C1-N2-C3-O4 -64°; N2-C3-O4-C5 173°; N2-C3-O6-C7 -67°; C3-O6-C7-C8 101°; C11-C12-C13-F14 -62°	0.071
3	C1-N2-C3-O4 -177°; N2-C3-O4-C5 73°; N2-C3-O6-C7 -171°; C3-O6-C7-C8 136°; C11-C12-C13-F14 -179°	0.073
4	C1-N2-C3-O4 -176°; N2-C3-O4-C5 73°; N2-C3-O6-C7 -171°; C3-O6-C7-C8 136°; C11-C12-C13-F14 -57°	0.081
5	C1-N2-C3-O4 -175°; N2-C3-O4-C5 72°; N2-C3-O6-C7 -170°; C3-O6-C7-C8 73°; C11-C12-C13-F14 63°	0.109

**CSCNC(=O)c1cccc(C)c1**

conformer	shape	energy above the lowest (eV)
1	C1-S2-C3-N4 -64°; S2-C3-N4-C5 105°; C3-N4-C5-O6 10°; N4-C5-C7-C8 29°	0.000
2	C1-S2-C3-N4 66°; S2-C3-N4-C5 -105°; C3-N4-C5-O6 -8°; N4-C5-C7-C8 -27°	0.001
3	C1-S2-C3-N4 65°; S2-C3-N4-C5 -104°; C3-N4-C5-O6 -9°; N4-C5-C7-C8 153°	0.007
4	C1-S2-C3-N4 65°; S2-C3-N4-C5 -105°; C3-N4-C5-O6 -7°; N4-C5-C7-C8 156°	0.007